Reaction enthalpies from bond strengths (computed, gas phase, 298.15 K, bond dissociation enthalpies in kcal/mol, machine-learned potential, ±0.5 kcal/mol)

C=CCC(N)CN(C)C + ClCl → C=CCC(N)(Cl)CN(C)C + Cl: ΔH -35.8 kcal/mol
  broken: C-H in C=CCC(N)CN(C)C 90.0, Cl-Cl in ClCl 57.8
  formed: C-Cl in C=CCC(N)(Cl)CN(C)C 80.6, H-Cl in Cl 103.0